# Calculated conformers (isolated molecules, atoms numbered as in the SMILES, hydrogens last, from a machine-learned potential, ±0.004 eV)

## C=CC/C(CC)=N\O

| conformer | shape | ΔE (eV) |
| --- | --- | --- |
| 1 | C1-C2-C3-C4 116°; C2-C3-C4-C5 -96°; C3-C4-C5-C6 -72°; C4-N7-O8-H19 179° | 0.000 |
| 2 | C1-C2-C3-C4 122°; C2-C3-C4-C5 -103°; C3-C4-C5-C6 63°; C4-N7-O8-H19 178° | 0.003 |
| 3 | C1-C2-C3-C4 116°; C2-C3-C4-C5 90°; C3-C4-C5-C6 74°; C4-N7-O8-H19 180° | 0.051 |

## C=CC/C(Cc1ccccc1)=N/O

| conformer | shape | ΔE (eV) |
| --- | --- | --- |
| 1 | C1-C2-C3-C4 118°; C2-C3-C4-C5 -66°; C3-C4-C5-C6 -75°; C4-C5-C6-C7 110°; C4-N12-O13-H26 178° | 0.000 |
| 2 | C1-C2-C3-C4 -118°; C2-C3-C4-C5 63°; C3-C4-C5-C6 69°; C4-C5-C6-C7 -112°; C4-N12-O13-H26 -178° | 0.001 |
| 3 | C1-C2-C3-C4 15°; C2-C3-C4-C5 74°; C3-C4-C5-C6 77°; C4-C5-C6-C7 -114°; C4-N12-O13-H26 -178° | 0.032 |

## C=CC/C(O)=N/O

| conformer | shape | ΔE (eV) |
| --- | --- | --- |
| 1 | C1-C2-C3-C4 122°; C2-C3-C4-O5 61°; C3-C4-O5-H13 -179°; C4-N6-O7-H14 -178°; hydrogen bond O5-H···O7 1.95 Å | 0.000 |
| 2 | C1-C2-C3-C4 -118°; C2-C3-C4-O5 69°; C3-C4-O5-H13 -179°; C4-N6-O7-H14 179°; hydrogen bond O5-H···O7 1.95 Å | 0.006 |
| 3 | C1-C2-C3-C4 9°; C2-C3-C4-O5 72°; C3-C4-O5-H13 -180°; C4-N6-O7-H14 -180°; hydrogen bond O5-H···O7 1.95 Å | 0.027 |
| 4 | C1-C2-C3-C4 110°; C2-C3-C4-O5 -51°; C3-C4-O5-H13 11°; C4-N6-O7-H14 179° | 0.218 |